Geometry and vibrations, calculated (gas phase, Å, at the energy minimum):

**O=C(O)CC1=CCC[C@@H]1[N+](=O)[O-], C7H9NO4**

Frequencies (harmonic, cm-1): 39, 50, 51, 103, 123, 178, 264, 300, 329, 357, 442, 490, 529, 609, 622, 656, 706, 740, 786, 821, 854, 890, 908, 933, 945, 964, 1007, 1054, 1086, 1161, 1182, 1191, 1218, 1260, 1283, 1310, 1323, 1336, 1351, 1368, 1406, 1419, 1452, 1474, 1498, 1604, 1710, 1815, 3051, 3052, 3079, 3098, 3106, 3144, 3148, 3193, 3771
Zero-point energy: 4.453 eV
Entropy at 298.15 K (vibrations below 60 cm^-1 counted as 60): 441.1 J/(mol K)
Rotational constants (GHz): 1.478, 0.692, 0.563

21
C7H9NO4
H -2.04 2.06 -1.41
H -1.68 2.54 0.24
H -2.82 0.48 0.78
O 0.17 -0.98 2.52
O 3.08 -2.02 -0.84
C -0.07 1.48 -0.71
O 0.90 -2.18 -1.32
C -1.54 1.75 -0.50
H -2.47 -0.18 -0.81
H 3.06 -2.88 -1.28
C 1.81 -1.57 -0.83
H 2.41 0.45 -0.64
C 0.33 0.33 -0.17
H -0.85 -1.43 0.36
N -0.61 -0.19 2.00
H 2.06 -0.37 0.87
C 1.71 -0.23 -0.15
O -1.17 0.72 2.58
C -2.06 0.39 0.01
H 0.58 2.17 -1.22
C -0.83 -0.36 0.51

**C[C@@H](CC1CC1)OC(=O)CCc1ccccc1, C15H20O2**

Frequencies (harmonic, cm-1): 21, 32, 46, 56, 72, 88, 120, 126, 166, 174, 221, 245, 275, 322, 336, 361, 378, 411, 436, 480, 494, 514, 568, 607, 629, 706, 713, 765, 776, 783, 805, 844, 854, 862, 882, 903, 925, 941, 962, 971, 990, 992, 1002, 1006, 1019, 1048, 1049, 1053, 1072, 1074, 1102, 1119, 1136, 1162, 1169, 1178, 1200, 1202, 1217, 1228, 1230, 1235, 1267, 1280, 1319, 1334, 1362, 1370, 1377, 1392, 1409, 1418, 1438, 1472, 1478, 1480, 1488, 1494, 1498, 1507, 1520, 1533, 1630, 1654, 1778, 3024, 3043, 3053, 3060, 3066, 3086, 3107, 3122, 3124, 3134, 3140, 3146, 3148, 3165, 3177, 3187, 3194, 3205, 3227, 3242
Zero-point energy: 8.710 eV
Entropy at 298.15 K (vibrations below 60 cm^-1 counted as 60): 549.2 J/(mol K)
Rotational constants (GHz): 0.612, 0.390, 0.281

37
C15H20O2
H -1.72 2.30 2.41
C -0.56 -3.23 -2.13
H 1.00 -1.39 -3.35
O -0.18 -2.50 1.06
H 2.34 3.41 1.66
C 0.17 1.43 -1.51
O -0.98 -1.34 -0.69
C 1.60 2.65 1.87
C 0.94 1.61 -2.79
H 0.89 -2.17 -0.95
H -0.91 -1.20 3.25
C 0.35 -0.91 -2.62
H -2.38 -0.13 0.79
H 0.38 1.62 -3.72
H 1.80 2.26 -2.78
H -2.77 -1.63 1.64
C -0.94 -1.69 0.60
H 1.93 0.12 -1.51
H -1.46 -3.02 -2.71
H -0.81 -3.92 -1.33
H -0.57 -0.63 -3.14
H -0.90 1.31 -1.59
H 1.32 -0.70 2.36
H -0.04 4.03 1.93
C 1.03 0.34 2.27
C -1.97 -0.93 1.40
C -0.32 0.68 2.42
C 0.26 3.00 2.02
C 1.98 1.31 1.99
H -2.15 0.05 3.30
H 0.51 1.95 -0.63
H 3.02 1.03 1.88
C 0.01 -1.95 -1.56
C -1.35 -0.38 2.69
C 1.01 0.31 -2.05
C -0.68 2.02 2.29
H 0.17 -3.71 -2.78

**Nc1ccc(-c2ccnc(Br)n2)cc1, C10H8BrN3**

Frequencies (harmonic, cm-1): 23, 67, 89, 144, 169, 222, 300, 318, 321, 337, 380, 414, 437, 478, 507, 559, 589, 645, 651, 697, 740, 785, 800, 827, 840, 853, 863, 959, 992, 999, 1003, 1029, 1083, 1089, 1121, 1152, 1202, 1206, 1211, 1316, 1321, 1340, 1361, 1379, 1452, 1475, 1557, 1581, 1613, 1631, 1655, 1674, 3176, 3177, 3185, 3199, 3216, 3229, 3578, 3685
Zero-point energy: 4.457 eV
Entropy at 298.15 K (vibrations below 60 cm^-1 counted as 60): 455.6 J/(mol K)
Rotational constants (GHz): 1.303, 0.222, 0.190

22
C10H8BrN3
C -1.83 -1.55 0.27
C 3.29 1.80 0.31
H -4.36 -1.77 -0.19
H 3.77 2.75 0.10
C 0.03 -0.03 -0.02
N 2.18 -0.60 0.88
C -0.52 -1.19 0.52
C 1.42 0.34 0.28
C 1.97 1.59 -0.02
H -2.71 1.02 -1.75
H 1.39 2.37 -0.48
C 3.42 -0.26 1.14
H -4.56 -0.40 -1.12
Br 4.45 -1.60 2.00
N -3.94 -1.14 -0.85
C -2.10 0.40 -1.11
H -0.40 1.66 -1.30
C -2.64 -0.76 -0.55
H 0.10 -1.81 1.15
N 4.06 0.87 0.90
H -2.24 -2.46 0.70
C -0.79 0.76 -0.84

**C=C[C@@H](S/C=C/CN)C(F)F, C7H11F2NS**

Frequencies (harmonic, cm-1): 30, 40, 71, 80, 100, 120, 171, 194, 223, 249, 284, 291, 370, 392, 419, 483, 553, 613, 731, 790, 822, 836, 862, 903, 914, 946, 984, 1004, 1013, 1070, 1094, 1100, 1159, 1172, 1188, 1232, 1275, 1304, 1316, 1328, 1372, 1387, 1389, 1411, 1466, 1494, 1661, 1666, 1691, 3047, 3074, 3092, 3114, 3146, 3148, 3174, 3180, 3243, 3498, 3584
Zero-point energy: 4.746 eV
Entropy at 298.15 K (vibrations below 60 cm^-1 counted as 60): 479.2 J/(mol K)
Rotational constants (GHz): 1.429, 0.461, 0.439

22
C7H11F2NS
F 2.62 -2.69 -1.19
H -3.38 2.13 -0.76
C 2.54 -0.58 1.71
H -2.37 3.41 0.93
C -2.30 2.08 -0.63
H 1.62 0.26 0.02
C -1.13 -0.11 -0.42
C 0.97 -1.83 0.25
C 1.74 -0.62 0.64
N -1.89 3.32 0.04
H 3.08 0.32 1.97
S -0.84 -1.62 0.42
C 1.32 -2.33 -1.15
H 1.19 -2.65 0.93
H -0.90 3.28 0.26
H -1.86 2.07 -1.63
C -1.92 0.83 0.10
H -0.72 -0.01 -1.42
H -2.31 0.70 1.11
H 2.68 -1.44 2.34
H 0.71 -3.17 -1.45
F 1.15 -1.34 -2.06

**CC(=O)O[C@@H](C#N)CC1CCC1, C9H13NO2**

Frequencies (harmonic, cm-1): 38, 45, 57, 75, 83, 109, 149, 172, 228, 300, 304, 361, 405, 438, 551, 574, 608, 631, 660, 778, 794, 836, 906, 924, 938, 945, 980, 989, 1017, 1054, 1074, 1084, 1125, 1132, 1156, 1206, 1224, 1261, 1266, 1269, 1276, 1280, 1298, 1324, 1367, 1376, 1409, 1416, 1480, 1484, 1487, 1489, 1494, 1519, 1807, 2300, 3045, 3049, 3053, 3060, 3068, 3072, 3086, 3103, 3115, 3120, 3136, 3144, 3185
Zero-point energy: 5.690 eV
Entropy at 298.15 K (vibrations below 60 cm^-1 counted as 60): 477.6 J/(mol K)
Rotational constants (GHz): 1.398, 0.541, 0.437

25
C9H13NO2
H 1.43 2.67 -2.76
C -1.53 -1.97 1.35
H 3.08 1.49 -1.27
C -0.81 1.44 1.79
N -0.86 2.44 2.38
C -1.76 -3.04 2.38
H -0.30 0.20 -2.19
C 0.93 1.13 -0.64
H -0.81 -3.34 2.80
H 0.95 2.11 -0.15
H 2.38 -0.07 -1.74
H 1.41 0.03 1.15
C 1.32 1.58 -2.71
C 0.05 1.20 -1.91
H -0.79 1.89 -1.92
O -0.99 -0.87 1.92
O -1.78 -2.06 0.18
C -0.72 0.20 1.01
C 0.65 0.04 0.37
H 0.66 -0.93 -0.13
H -1.49 0.22 0.24
H -2.37 -2.64 3.19
H -2.25 -3.89 1.92
H 1.44 1.17 -3.70
C 2.16 0.98 -1.56